Conformers of CC(=O)c1cncc(NC(=O)[C@H]2C[C@H]3NCC[C@@H]3CN2)n1 (calculated, isolated molecules, atoms numbered as in the SMILES, hydrogens last, ±0.1 kcal/mol)

conformer	shape	ΔE (kcal/mol)
1	C1-C2-C4-C5 -179°; C7-C8-N9-C10 4°; C8-N9-C10-O11 -2°; N9-C10-C12-C13 -96°; C10 on C12 equatorial; N15 on C14 equatorial; C17 on C18 equatorial	0.00
2	C1-C2-C4-C5 178°; C7-C8-N9-C10 -3°; C8-N9-C10-O11 1°; N9-C10-C12-C13 -154°; C10 on C12 equatorial; N15 on C14 equatorial; C17 on C18 equatorial	0.46
3	C1-C2-C4-C5 180°; C7-C8-N9-C10 0°; C8-N9-C10-O11 1°; N9-C10-C12-C13 -155°; C10 on C12 equatorial; N15 on C14 equatorial; C17 on C18 equatorial	0.89
4	C1-C2-C4-C5 -1°; C7-C8-N9-C10 1°; C8-N9-C10-O11 -1°; N9-C10-C12-C13 -94°; C10 on C12 equatorial; N15 on C14 equatorial; C17 on C18 equatorial	3.78
5	C1-C2-C4-C5 2°; C7-C8-N9-C10 2°; C8-N9-C10-O11 -1°; N9-C10-C12-C13 -153°; C10 on C12 equatorial; N15 on C14 equatorial; C17 on C18 equatorial	4.25